## Calculated geometry and vibrations of O=C(N[C@@H]1CCOC1)N1CC[C@]23CCS[C@@H]2CCC[C@@H]13, C15H24N2O2S (gas phase, Å, at the energy minimum)

Vibrational wavenumbers, cm⁻¹: 21, 29, 46, 70, 88, 101, 126, 166, 176, 198, 213, 216, 236, 262, 278, 295, 321, 371, 399, 434, 451, 464, 524, 536, 550, 560, 597, 601, 678, 693, 732, 762, 765, 775, 795, 811, 827, 845, 854, 860, 908, 923, 944, 951, 958, 970, 976, 983, 991, 996, 1015, 1033, 1036, 1047, 1089, 1103, 1120, 1121, 1143, 1155, 1163, 1174, 1178, 1193, 1206, 1226, 1230, 1239, 1251, 1261, 1262, 1266, 1270, 1283, 1292, 1300, 1307, 1319, 1324, 1336, 1344, 1350, 1353, 1358, 1376, 1382, 1396, 1409, 1431, 1478, 1489, 1492, 1502, 1505, 1509, 1512, 1514, 1522, 1530, 1530, 1541, 1733, 2933, 2994, 2998, 3012, 3034, 3047, 3050, 3055, 3062, 3065, 3076, 3080, 3083, 3091, 3107, 3109, 3117, 3126, 3131, 3134, 3139, 3144, 3149, 3596
Zero-point energy: 242.8 kcal/mol
Entropy at 298.15 K (vibrations below 60 cm^-1 counted as 60): 572.4 J/(mol K)
Rotational constants (GHz): 0.757, 0.151, 0.138

44
O=C(N[C@@H]1CCOC1)N1CC[C@]23CCS[C@@H]2CCC[C@@H]13 C15H24N2O2S
H -1.593 -0.450 -1.931
S 2.118 -2.391 3.633
C 1.012 -0.948 1.737
C 1.527 0.512 3.738
O -0.495 2.178 -0.678
O -1.214 0.441 -4.614
H 2.886 -0.494 2.547
H 2.898 2.018 2.990
H 3.387 -3.266 1.752
H -4.098 1.458 -3.685
H 1.234 2.560 3.069
H -2.833 -0.676 -5.146
C -0.944 -1.189 0.415
H -0.059 1.610 -3.387
H -0.968 -1.196 2.606
H -2.009 -0.961 0.470
C -1.068 1.587 -3.787
C -0.767 0.991 -0.762
H 2.783 -1.335 0.540
C -2.614 0.343 -4.841
H 1.738 -3.887 1.781
H 1.403 -2.309 0.050
N -1.704 0.513 -1.655
C 1.696 1.425 1.278
C -2.140 1.407 -2.716
C -3.283 0.757 -3.517
H 2.103 0.591 4.658
C 1.868 1.714 2.801
N -0.176 0.022 0.017
H -0.807 -1.984 -0.321
H -2.419 2.350 -2.257
H 0.472 0.506 4.017
C 0.576 0.413 1.206
H 1.443 2.339 0.751
C 2.345 -2.993 1.898
H -3.687 -0.097 -2.976
H 2.615 1.028 0.841
C -0.369 -1.607 1.794
C 1.910 -1.873 0.909
H -2.902 1.024 -5.648
H -1.255 2.499 -4.367
H -0.343 -2.689 1.907
H -0.167 0.788 1.927
C 1.898 -0.728 2.956